Conformers of C/N=C(\CC(C)=O)C[C@@H]1CO1, computed (gas phase, atoms numbered as in the SMILES, hydrogens last, from a machine-learned potential, ±0.1 kcal/mol):

conformer: shape | ΔE (kcal/mol)
1: N2-C3-C4-C5 -89°; C3-C4-C5-C6 -157°; N2-C3-C8-C9 120°; C3-C8-C9-C10 146° | 0.00
2: N2-C3-C4-C5 126°; C3-C4-C5-C6 155°; N2-C3-C8-C9 125°; C3-C8-C9-C10 144° | 0.96
3: N2-C3-C4-C5 -59°; C3-C4-C5-C6 -48°; N2-C3-C8-C9 110°; C3-C8-C9-C10 145° | 1.04
4: N2-C3-C4-C5 95°; C3-C4-C5-C6 -178°; N2-C3-C8-C9 111°; C3-C8-C9-C10 146° | 1.35
5: N2-C3-C4-C5 -94°; C3-C4-C5-C6 172°; N2-C3-C8-C9 -98°; C3-C8-C9-C10 37° | 1.97